A distorted molecule: computed positions (Å) and forces (eV/Å, ±0.009); atoms in the order of the SMILES, hydrogens last

# CCCC(=O)/N=C\N

Energy above the relaxed shape: 3.490 eV

atom x y z Fx Fy Fz
C1 -1.531 -2.452 1.230 -0.105 0.052 -0.198
C2 -0.472 -1.365 1.119 0.565 0.412 0.224
C3 -0.656 -0.531 -0.134 -3.970 -3.264 -0.755
C4 0.088 0.518 -0.544 10.638 2.167 10.244
O5 1.233 0.767 0.541 -3.632 -0.882 -3.343
N6 0.160 1.318 -1.454 -2.023 3.059 -6.277
C7 0.974 2.302 -1.699 0.883 0.569 0.334
N8 2.014 2.722 -0.974 -0.751 -0.316 -0.500
H9 -1.494 -3.124 0.372 -0.013 -0.016 0.005
H10 -2.532 -2.020 1.268 -0.013 -0.016 0.001
H11 -1.392 -3.051 2.129 0.056 0.061 -0.011
H12 0.524 -1.807 1.114 -0.013 0.085 -0.023
H13 -0.508 -0.712 1.992 0.049 0.007 -0.089
H14 -1.647 -0.071 -0.164 -0.750 -0.601 0.060
H15 -0.602 -1.149 -1.035 -0.632 -0.744 -0.048
H16 0.801 2.866 -2.611 -0.001 -0.043 0.059
H17 2.214 2.230 -0.115 -0.288 -0.662 0.484
H18 2.560 3.500 -1.288 0.000 0.131 -0.164